**Computed bond lengths and angles (isolated molecules, atoms numbered as in the SMILES, hydrogens last)**

O/N=C\[C@@]1(Cl)CO1:

bond: length (Å)
O1-N2: 1.395
N2=C3: 1.275
C3-C4: 1.485
C4-Cl5: 1.760
C4-C6: 1.453
C6-O7: 1.447
O7-C4: 1.397
O1-H8: 0.960
C3-H9: 1.081
C6-H10: 1.081
C6-H11: 1.081

angle: value (degrees)
O1-N2-C3: 111.4
N2-C3-C4: 125.6
C3-C4-Cl5: 112.7
C3-C4-C6: 122.7
C3-C4-O7: 115.4
Cl5-C4-C6: 119.2
Cl5-C4-O7: 115.5
C6-C4-O7: 61.0
C4-C6-O7: 57.6
C6-O7-C4: 61.4

C#CCC[C@@](O)(C#N)Cc1ccccc1:

bond: length (Å)
C1#C2: 1.205
C2-C3: 1.460
C3-C4: 1.528
C4-C5: 1.525
C5-O6: 1.412
C5-C7: 1.486
C7#N8: 1.157
C5-C9: 1.541
C9-C10: 1.503
C10:C11: 1.396
C11:C12: 1.389
C12:C13: 1.391
C13:C14: 1.390
C14:C15: 1.392
C15:C10: 1.396
C1-H16: 1.061
C3-H17: 1.089
C3-H18: 1.091
C4-H19: 1.090
C4-H20: 1.090
O6-H21: 0.964
C9-H22: 1.090
C9-H23: 1.091
C11-H24: 1.082
C12-H25: 1.081
C13-H26: 1.081
C14-H27: 1.081
C15-H28: 1.083

angle: value (degrees)
C1-C2-C3: 178.2
C2-C3-C4: 111.1
C3-C4-C5: 113.0
C4-C5-O6: 107.0
C4-C5-C7: 109.2
C4-C5-C9: 110.5
O6-C5-C7: 109.8
O6-C5-C9: 111.3
C7-C5-C9: 109.0
C5-C7-N8: 179.0
C5-C9-C10: 112.6
C9-C10-C11: 120.8
C9-C10-C15: 120.3
C11-C10-C15: 118.8

O=C(Cc1n[nH]c2ccnnc12)c1c[nH]nn1:

bond: length (Å)
O1=C2: 1.212
C2-C3: 1.516
C3-C4: 1.483
C4:N5: 1.313
N5:N6: 1.366
N6:C7: 1.351
C7:C8: 1.388
C8:C9: 1.384
C9:N10: 1.354
N10:N11: 1.317
N11:C12: 1.336
C2-C13: 1.473
C13:C14: 1.374
C14:N15: 1.342
N15:N16: 1.348
N16:N17: 1.296
C12:C4: 1.431
N17:C13: 1.365
C12:C7: 1.405
C3-H18: 1.091
C3-H19: 1.090
N6-H20: 1.002
C8-H21: 1.080
C9-H22: 1.080
C14-H23: 1.073
N15-H24: 1.005

angle: value (degrees)
O1-C2-C3: 123.3
O1-C2-C13: 120.6
C3-C2-C13: 116.1
C2-C3-C4: 111.6
C3-C4-N5: 122.4
C3-C4-C12: 127.5
N5-C4-C12: 110.0
C4-N5-N6: 106.8
N5-N6-C7: 112.1
N6-C7-C8: 136.1
N6-C7-C12: 105.8
C8-C7-C12: 118.1
C7-C8-C9: 113.8
C8-C9-N10: 126.0